## Bond dissociation enthalpies, computed (isolated molecules, 298.15 K, some bonds left out, machine-learned potential, ±2 kJ/mol)

### CN(C)CC=CC(=O)CN(C)C

bond	radicals formed	bond dissociation enthalpy (kJ/mol)
C-N	C[N]C + [CH2]C=CC(=O)CN(C)C	257
C-H	CN(C)[CH]C=CC(=O)CN(C)C + [H] (hydrogen atom)	304
C-N	[CH2]C(=O)C=CCN(C)C + C[N]C	305
C-C	CN(C)CC=C[C]=O + [CH2]N(C)C	311
C-H	CN(C)[CH]C(=O)C=CCN(C)C + [H] (hydrogen atom)	320
C-N	[CH3] (methyl radical) + C[N]CC=CC(=O)CN(C)C	330
C-N	C[N]CC(=O)C=CCN(C)C + [CH3] (methyl radical)	331
C-H	[CH2]N(C)CC=CC(=O)CN(C)C + [H] (hydrogen atom)	389
C-H	[CH2]N(C)CC(=O)C=CCN(C)C + [H] (hydrogen atom)	390
C-C	[CH2]N(C)C + [CH]=CC(=O)CN(C)C	390
C-C	[CH]=CCN(C)C + CN(C)C[C]=O	398
C-H	CN(C)CC=[C]C(=O)CN(C)C + [H] (hydrogen atom)	452
C-H	CN(C)C[C]=CC(=O)CN(C)C + [H] (hydrogen atom)	455

### COc1cncc(C(N)=O)c1

bond	radicals formed	bond dissociation enthalpy (kJ/mol)
C-O	[CH3] (methyl radical) + NC(=O)c1cncc([O])c1	284
C-H	[CH2]Oc1cncc(C(N)=O)c1 + [H] (hydrogen atom)	412
C-N	COc1cncc([C]=O)c1 + [NH2] (amino radical)	414
C-C	COc1c[c]cnc1 + N[C]=O	422
C-O	C[O] (methoxy radical) + NC(=O)c1c[c]cnc1	429
C-H	COc1cn[c]c(C(N)=O)c1 + [H] (hydrogen atom)	444
C-H	COc1[c]ncc(C(N)=O)c1 + [H] (hydrogen atom)	447
N-H	COc1cncc(C([NH])=O)c1 + [H] (hydrogen atom)	465
C-H	COc1[c]c(C(N)=O)cnc1 + [H] (hydrogen atom)	470

### O=Cc1ccc([N+](=O)[O-])o1

bond	radicals formed	bond dissociation enthalpy (kJ/mol)
C-N	O=Cc1cc[c]o1 + O=[N+][O-]	307
C-H	O=[C]c1ccc([N+](=O)[O-])o1 + [H] (hydrogen atom)	387
C-C	[CH]=O (formyl radical) + O=[N+]([O-])c1cc[c]o1	441
C-H	O=Cc1[c]cc([N+](=O)[O-])o1 + [H] (hydrogen atom)	509
C-H	O=Cc1c[c]c([N+](=O)[O-])o1 + [H] (hydrogen atom)	512

### CCOC(=O)CO

bond	radicals formed	bond dissociation enthalpy (kJ/mol)
C-H	CCOC(=O)[CH]O + [H] (hydrogen atom)	355
C-C	CCO[C]=O + [CH2]O	380
C-C	[CH3] (methyl radical) + [CH2]OC(=O)CO	381
C-O	[CH2]C(=O)OCC + [OH] (hydroxyl radical)	381
C-O	[CH2]C (ethyl radical) + [O]C(=O)CO	389
C-H	C[CH]OC(=O)CO + [H] (hydrogen atom)	411
C-O	CC[O] + O=[C]CO	426
C-H	[CH2]COC(=O)CO + [H] (hydrogen atom)	431
O-H	CCOC(=O)C[O] + [H] (hydrogen atom)	460

### Fc1cncc2c1C(F)CCC2

bond	radicals formed	bond dissociation enthalpy (kJ/mol)
C-H	Fc1cncc2c1C(F)CC[CH]2 + [H] (hydrogen atom)	361
C-H	F[C]1CCCc2cncc(F)c21 + [H] (hydrogen atom)	367
C-F	Fc1cncc2c1[CH]CCC2 + [F] (fluorine atom)	416
C-H	Fc1cncc2c1C(F)C[CH]C2 + [H] (hydrogen atom)	416
C-H	Fc1cncc2c1C(F)[CH]CC2 + [H] (hydrogen atom)	417
C-H	Fc1cn[c]c2c1C(F)CCC2 + [H] (hydrogen atom)	452
C-H	Fc1[c]ncc2c1C(F)CCC2 + [H] (hydrogen atom)	454
C-F	[F] (fluorine atom) + FC1CCCc2cnc[c]c21	524

### CC(C)(C)C1NC1c1ccc([N+](=O)[O-])cc1

bond	radicals formed	bond dissociation enthalpy (kJ/mol)
C-N	CC(C)(C)C1NC1c1cc[c]cc1 + O=[N+][O-]	313
C-C	[CH3] (methyl radical) + C[C](C)C1NC1c1ccc([N+](=O)[O-])cc1	352
C-H	CC(C)(C)C1N[C]1c1ccc([N+](=O)[O-])cc1 + [H] (hydrogen atom)	390
C-C	C[C](C)C (tert-butyl radical) + O=[N+]([O-])c1ccc(C2[CH]N2)cc1	393
N-H	CC(C)(C)C1[N]C1c1ccc([N+](=O)[O-])cc1 + [H] (hydrogen atom)	397
C-H	[CH2]C(C)(C)C1NC1c1ccc([N+](=O)[O-])cc1 + [H] (hydrogen atom)	430
C-H	CC(C)(C)[C]1NC1c1ccc([N+](=O)[O-])cc1 + [H] (hydrogen atom)	430
C-C	CC(C)(C)C1[CH]N1 + O=[N+]([O-])c1cc[c]cc1	463
C-H	CC(C)(C)C1NC1c1[c]cc([N+](=O)[O-])cc1 + [H] (hydrogen atom)	474
C-H	CC(C)(C)C1NC1c1c[c]c([N+](=O)[O-])cc1 + [H] (hydrogen atom)	482

### Cc1ncccc1C(F)(F)F

bond	radicals formed	bond dissociation enthalpy (kJ/mol)
C-H	[CH2]c1ncccc1C(F)(F)F + [H] (hydrogen atom)	382
C-C	[CH3] (methyl radical) + FC(F)(F)c1[c]nccc1	420
C-C	Cc1[c]cccn1 + F[C](F)F	456
C-H	Cc1ncc[c]c1C(F)(F)F + [H] (hydrogen atom)	474
C-H	Cc1nc[c]cc1C(F)(F)F + [H] (hydrogen atom)	477
C-F	Cc1ncccc1[C](F)F + [F] (fluorine atom)	501

### N#CC1CCN(CN)CC1

bond	radicals formed	bond dissociation enthalpy (kJ/mol)
C-N	N#CC1CC[N]CC1 + [CH2]N	323
C-N	[CH2]N1CCC(C#N)CC1 + [NH2] (amino radical)	338
C-H	N#C[C]1CCN(CN)CC1 + [H] (hydrogen atom)	380
C-H	N#CC1C[CH]N(CN)CC1 + [H] (hydrogen atom)	383
C-H	N#CC1CCN([CH]N)CC1 + [H] (hydrogen atom)	388
N-H	N#CC1CCN(C[NH])CC1 + [H] (hydrogen atom)	419
C-H	N#CC1[CH]CN(CN)CC1 + [H] (hydrogen atom)	426
C-C	[C]#N + NCN1CC[CH]CC1	504